## Conformers, calculated (gas phase, atoms numbered as in the SMILES, hydrogens last, machine-learned potential, ±0.1 kcal/mol)

### N#Cc1ccc(C[C@H](O)C(F)F)cc1

conformer	shape	relative energy (kcal/mol)
1	C5-C6-C7-C8 -76°; C6-C7-C8-O9 66°; C7-C8-O9-H20 179°; C7-C8-C10-F11 -179°	0.00
2	C5-C6-C7-C8 -98°; C6-C7-C8-O9 -69°; C7-C8-O9-H20 176°; C7-C8-C10-F11 178°	0.21
3	C5-C6-C7-C8 77°; C6-C7-C8-O9 -178°; C7-C8-O9-H20 -174°; C7-C8-C10-F11 56°	1.07
4	C5-C6-C7-C8 94°; C6-C7-C8-O9 -64°; C7-C8-O9-H20 58°; C7-C8-C10-F11 -66°	1.12
5	C5-C6-C7-C8 -82°; C6-C7-C8-O9 56°; C7-C8-O9-H20 -64°; C7-C8-C10-F11 -49°	1.38

### N#Cc1ccc(C[C@H](O)CCl)cc1

conformer	shape	relative energy (kcal/mol)
1	C5-C6-C7-C8 -101°; C6-C7-C8-O9 -175°; C7-C8-O9-H19 -72°; C7-C8-C10-Cl11 63°	0.00
2	C5-C6-C7-C8 -73°; C6-C7-C8-O9 68°; C7-C8-O9-H19 -176°; C7-C8-C10-Cl11 -178°	0.43
3	C5-C6-C7-C8 82°; C6-C7-C8-O9 -66°; C7-C8-O9-H19 -178°; C7-C8-C10-Cl11 179°	0.45
4	C5-C6-C7-C8 -107°; C6-C7-C8-O9 -174°; C7-C8-O9-H19 -175°; C7-C8-C10-Cl11 179°	0.46
5	C5-C6-C7-C8 -82°; C6-C7-C8-O9 -63°; C7-C8-O9-H19 58°; C7-C8-C10-Cl11 -67°	1.05